Distorted molecules, computed positions (pm) and forces (nN, ±0.014). Atoms in the order of the SMILES, hydrogens last

CC(=O)[C@@H]1NC(=O)[C@@H]1Oc1ccccc1

Energy above the relaxed shape: 303 zJ

Positions:
C1 -333.5 -27.8 -42.1
C2 -235.7 -41.8 -163.6
O3 -241.5 -138.6 -242.7
C4 -141.2 70.6 -198.5
N5 -55.2 44.0 -305.6
C6 61.3 24.7 -231.1
O7 167.8 -3.4 -259.2
C8 -14.1 66.7 -99.4
O9 -19.8 -24.9 9.5
C10 79.5 -14.6 85.8
C11 206.3 23.3 60.9
C12 309.6 25.9 164.6
C13 279.8 -28.0 281.3
C14 150.6 -72.2 318.2
C15 51.3 -78.2 216.6
H16 -392.6 64.9 -49.3
H17 -395.6 -105.8 -35.5
H18 -271.9 -12.3 44.8
H19 -191.4 161.7 -191.3
H20 -73.0 17.3 -394.8
H21 14.2 166.6 -61.3
H22 228.0 63.8 -33.9
H23 401.9 59.0 137.0
H24 360.4 -38.8 360.6
H25 129.6 -118.6 417.2
H26 -44.4 -118.7 237.3

Forces:
C1 5.005 5.642 -2.418
C2 -2.986 -3.368 -2.629
O3 0.130 3.073 3.345
C4 0.777 -3.061 4.731
N5 3.418 1.522 3.847
C6 -9.144 2.775 1.946
O7 8.765 -2.570 -2.239
C8 -1.029 0.610 -1.340
O9 -6.467 1.568 -8.041
C10 4.109 -4.755 11.093
C11 2.856 2.173 1.640
C12 -5.964 -1.028 -5.017
C13 1.579 -1.404 7.346
C14 -2.236 -1.828 -2.600
C15 4.279 3.021 0.780
H16 0.343 -0.391 -0.518
H17 -3.284 -4.890 0.411
H18 0.245 -0.455 0.862
H19 -1.261 2.683 -0.520
H20 -1.277 -1.439 -4.781
H21 -0.089 -0.724 -0.367
H22 0.824 0.513 -1.599
H23 3.806 1.267 -0.790
H24 -1.670 0.542 -1.681
H25 0.510 0.861 -1.434
H26 -1.231 -0.337 -0.029

C=C[C@@H](S/C=C\CF)c1ccc(N)cc1

Energy above the relaxed shape: 289 zJ

Positions:
C1 210.3 189.9 -174.7
C2 144.8 75.3 -136.2
C3 44.0 68.4 -39.5
S4 -114.9 25.7 -108.2
C5 -143.4 164.7 -215.6
C6 -254.8 208.2 -249.9
C7 -395.8 154.8 -192.2
F8 -476.2 266.3 -175.8
C9 67.1 -38.4 71.4
C10 83.3 -1.2 200.7
C11 119.7 -106.2 295.9
C12 130.3 -241.0 259.8
N13 160.9 -333.4 354.5
C14 115.7 -270.6 126.5
C15 85.1 -175.6 28.9
H16 292.9 200.7 -254.9
H17 175.9 286.3 -127.0
H18 175.9 -20.5 -187.1
H19 24.2 162.4 19.7
H20 -46.9 204.0 -265.6
H21 -271.6 284.3 -322.7
H22 -446.7 85.5 -269.5
H23 -378.5 101.9 -96.9
H24 88.6 93.7 231.4
H25 135.9 -78.1 407.0
H26 144.5 -432.8 325.8
H27 139.7 -313.6 446.5
H28 128.5 -375.6 95.1
H29 70.6 -197.3 -74.1

Forces:
C1 -0.631 0.364 -0.010
C2 6.758 1.198 -5.744
C3 -3.543 0.524 6.895
S4 -1.890 0.111 -1.326
C5 11.869 -3.060 1.131
C6 -12.937 1.219 -0.621
C7 2.635 -0.408 -2.969
F8 -0.033 -0.494 0.320
C9 0.516 -1.485 -4.573
C10 2.099 -8.942 2.182
C11 -0.871 3.019 1.476
C12 -0.409 3.960 0.893
N13 1.001 -5.086 -3.324
C14 -0.342 -2.094 -3.657
C15 -0.244 2.700 3.823
H16 -2.542 -0.949 2.421
H17 0.931 -1.714 -0.896
H18 -0.744 1.617 1.064
H19 1.025 -0.878 -1.483
H20 -2.500 -0.959 1.543
H21 0.362 0.763 -0.593
H22 1.304 1.712 2.069
H23 -0.522 0.569 -0.583
H24 -0.319 5.624 1.669
H25 -0.431 -0.655 -3.170
H26 0.396 2.554 1.069
H27 -0.846 0.664 3.006
H28 -0.150 0.872 0.214
H29 0.062 -0.748 -0.829